## Geometry, calculated (isolated molecules, Å, at the energy minimum)

40
C12H17ClN8OS
H 1.392 -2.877 0.195
H -0.322 1.313 -2.899
H 2.159 2.794 -2.424
H 0.089 -1.060 1.446
C 0.634 -0.909 0.516
N -0.949 4.616 3.482
C 0.938 -1.995 -1.695
H -1.380 5.480 3.762
S 1.121 -3.147 -2.920
N -0.607 -2.989 -0.126
N 1.330 -0.788 -3.608
N 0.276 4.295 3.844
C 0.105 1.564 0.617
H -2.077 -5.451 1.278
N -1.564 3.714 2.732
H -1.813 1.385 1.603
N 1.381 -1.974 -4.103
O 0.071 -3.995 1.782
N 0.501 3.122 3.313
H 1.141 1.746 0.915
H 1.970 1.674 -3.789
H -0.203 2.395 -0.017
H -0.474 0.691 2.519
Cl -1.612 -0.018 -0.770
H -2.686 -3.940 1.938
N 0.423 1.645 -2.301
C -0.767 1.516 1.870
C 1.438 2.330 -3.097
C -0.808 -3.784 0.966
C 0.629 -2.241 -0.254
H -1.405 -2.665 -0.645
C 0.101 0.304 -0.240
C -0.627 2.779 2.641
C -2.184 -4.388 1.083
H -2.790 -4.238 0.193
H 1.924 0.850 -1.150
C 1.083 -0.757 -2.264
H 0.957 3.123 -3.664
C 0.937 0.545 -1.515
H 1.667 -0.669 0.785

Structure: CN[C@@H]1c2nnsc2[C@H](NC(C)=O)C[C@@]1(Cl)CCc1nn[nH]n1

37
C13H19N3O2
H -0.911 2.025 0.450
H -3.319 1.397 -2.197
H -0.760 0.792 -2.311
H -0.235 -1.354 -1.158
C 1.350 -0.710 2.297
H 1.751 -2.906 4.743
H -3.934 -0.868 -1.866
H -1.462 -0.018 1.273
H -3.163 1.116 -0.478
C -1.281 1.351 -1.534
H -2.930 -1.458 0.267
C -0.634 -0.088 0.565
H -0.547 -2.204 0.348
H 3.382 1.086 -2.681
H 1.166 2.678 -0.325
O -0.087 -2.376 3.100
C 0.663 -0.100 1.303
C 2.990 1.507 -1.757
C -2.877 -0.634 -1.720
C -2.330 -1.563 -0.642
H -1.256 2.393 -1.860
C 0.994 -1.824 3.200
N 1.942 -2.157 4.104
C -0.512 1.261 -0.225
C 1.007 1.600 -0.369
C -2.729 0.862 -1.451
H 3.619 1.180 -0.922
O 2.575 -0.135 2.422
H -2.380 -0.857 -2.669
N 2.705 0.893 1.469
H 3.056 2.592 -1.827
H 1.506 0.121 -1.666
C 1.564 0.880 0.832
H 2.813 -1.662 4.146
C -0.865 -1.358 -0.263
H -2.462 -2.593 -0.978
N 1.588 1.131 -1.621

Structure: CN[C@@H]1c2noc(C(N)=O)c2[C@@H]2CCCCC[C@H]12

37
C13H19N3O2
H -0.792 1.669 2.762
H 1.335 3.872 0.901
O -0.693 -3.296 -0.873
C 1.737 -0.710 -0.066
H -0.985 3.144 0.117
H -2.333 2.302 2.255
H 3.687 -1.011 -2.778
H 2.560 1.783 0.515
C -1.378 1.935 1.878
C 0.879 2.926 1.203
N 2.427 -0.295 -1.281
H 1.169 2.767 2.247
C 1.483 1.821 0.342
H -0.678 0.926 -0.845
O -3.601 -1.272 -0.820
H 1.361 2.080 -0.712
C 0.892 0.437 0.572
H 1.743 -0.002 -1.969
C 0.666 -1.734 -0.335
C -0.643 3.065 1.153
H -2.721 -4.275 -1.284
H -1.811 -0.163 1.731
C -2.894 -2.258 -0.915
C -0.570 0.298 0.045
N 0.661 -3.005 -0.634
H 0.864 0.228 1.647
H -4.331 -3.616 -1.374
H 4.067 -1.571 -1.151
C -0.618 -1.141 -0.356
N -3.349 -3.496 -1.213
H -0.906 4.011 1.631
H -2.593 0.787 0.499
C 3.253 -1.358 -1.843
C -1.432 -2.165 -0.701
H 2.498 -1.066 0.630
C -1.660 0.678 1.050
H 2.709 -2.290 -2.027

Structure: CN[C@@H]1c2noc(C(N)=O)c2[C@H]2CCCCC[C@@H]21